Reaction thermochemistry (computed, gas phase, 298.15 K, ±0.7 kcal/mol):

| reaction | ΔH (kcal/mol) | Gibbs energy of reaction (kcal/mol) | log10 K |
| --- | --- | --- | --- |
| COCN=CCCCCl + Cl ⇌ CCCC=NCOC + ClCl | 30.3 | 28.8 | -21.1 |
| BrCC(Br)C1CCC(Cc2ccccc2)C1 ⇌ C=CC1CCC(Cc2ccccc2)C1 + BrBr | 30.8 | 17.9 | -13.1 |
| N#CC1CCC(Cl)C([N+](=O)[O-])N1 + Cl ⇌ N#CC1CCCC([N+](=O)[O-])N1 + ClCl | 24.9 | 24.1 | -17.6 |